## Computed electron affinities of radicals (gas phase, 298.15 K, from a machine-learned potential, ±1.8 kJ/mol)

radical: anion, electron affinity (kJ/mol)
CN(CC[O])N=O: CN(CC[O-])N=O, 242.6